# Computed acidities of CN(C[N+](=O)[O-])N=O (gas phase, 298.15 K, machine-learned potential, ±1.9 kJ/mol)

{"ion_formed": "CN([CH-][N+](=O)[O-])N=O", "atom": "C", "deprotonation_enthalpy_kj_per_mol": 1430}